Calculated positions (Å), relaxed molecules. Atoms in the order of the SMILES, hydrogens last

{"atoms": ["C", "C", "O", "C", "C", "O", "C", "O", "C", "B", "O", "O", "H", "H", "H", "H", "H", "H", "H", "H", "H"],
 "positions": [[-1.702, -2.551, 1.932], [-1.525, -1.414, 0.969], [-1.628, -1.547, -0.231], [-1.203, -0.053, 1.56], [-0.765, 0.879, 0.462], [-1.324, 1.913, 0.187], [0.498, 0.45, -0.297], [1.264, -0.31, 0.265], [0.734, 1.022, -1.654], [2.244, 1.477, -1.91], [2.548, 2.443, -2.819], [3.277, 0.898, -1.264], [-2.07, -3.427, 1.41], [-0.737, -2.773, 2.391], [-2.385, -2.27, 2.732], [-2.092, 0.354, 2.042], [-0.416, -0.157, 2.309], [0.538, 0.202, -2.354], [0.0, 1.799, -1.859], [1.779, 2.835, -3.23], [2.964, 0.232, -0.641]]}

Bonds of each atom but hydrogen, with their lengths:
C1: C2 1.500, H13 1.084, H14 1.091, H15 1.089
C2: C1 1.500, O3 1.212, C4 1.518
O3: C2 1.212
C4: C2 1.518, C5 1.505, H16 1.090, H17 1.091
C5: C4 1.505, O6 1.207, C7 1.535
O6: C5 1.207
C7: C5 1.535, O8 1.217, C9 1.491
O8: C7 1.217
C9: C7 1.491, B10 1.598, H18 1.096, H19 1.088
B10: C9 1.598, O11 1.361, O12 1.349
O11: B10 1.361, H20 0.956
O12: B10 1.349, H21 0.964

Double bonds: C2=O3, C5=O6, C7=O8

SMILES: CC(=O)CC(=O)C(=O)CB(O)O

---

{"atoms": ["C", "C", "C", "C", "C", "C", "C", "C", "C", "C", "C", "C", "O", "H", "H", "H", "H", "H", "H", "H", "H", "H", "H", "H", "H"],
 "positions": [[1.576, -0.388, -2.478], [0.29, -0.436, -2.093], [-0.145, -0.381, -0.694], [0.538, 0.247, 0.275], [0.157, 0.334, 1.686], [-0.945, -0.345, 2.222], [-1.271, -0.217, 3.563], [-0.502, 0.588, 4.403], [0.598, 1.261, 3.886], [0.921, 1.133, 2.54], [-0.802, -0.6, -3.106], [-0.463, -0.533, -4.575], [-1.945, -0.789, -2.741], [2.375, -0.346, -1.75], [1.859, -0.403, -3.519], [-1.099, -0.846, -0.488], [1.45, 0.774, 0.012], [-1.548, -0.98, 1.587], [-2.126, -0.748, 3.958], [-0.76, 0.685, 5.447], [1.202, 1.886, 4.528], [1.777, 1.663, 2.141], [-1.382, -0.622, -5.142], [0.212, -1.343, -4.85], [0.031, 0.408, -4.815]]}

Bonds of each atom but hydrogen, with their lengths:
C1: C2 1.343, H14 1.082, H15 1.079
C2: C1 1.343, C3 1.466, C11 1.499
C3: C2 1.466, C4 1.342, H16 1.081
C4: C3 1.342, C5 1.464, H17 1.086
C5: C4 1.464, C6 1.401, C10 1.397
C6: C5 1.401, C7 1.386, H18 1.082
C7: C6 1.386, C8 1.395, H19 1.081
C8: C7 1.395, C9 1.389, H20 1.080
C9: C8 1.389, C10 1.390, H21 1.081
C10: C5 1.397, C9 1.390, H22 1.083
C11: C2 1.499, C12 1.509, O13 1.215
C12: C11 1.509, H23 1.083, H24 1.090, H25 1.090
O13: C11 1.215

Double bonds: C1=C2, C3=C4, C11=O13
Aromatic bonds: C5:C6, C5:C10, C6:C7, C7:C8, C8:C9, C9:C10

SMILES: C=C(/C=C/c1ccccc1)C(C)=O

---

{"atoms": ["C", "C", "C", "C", "N", "N", "C", "C", "C", "F", "F", "H", "H", "H", "H", "H", "H", "H", "H", "H", "H", "H", "H"],
 "positions": [[1.27, -2.78, -0.942], [1.131, -1.812, -0.039], [-0.128, -1.029, 0.166], [-0.714, -1.327, 1.544], [-1.893, -0.497, 1.772], [0.129, 0.399, 0.099], [0.654, 0.944, -1.038], [0.608, 2.226, -1.447], [-0.065, 3.335, -0.735], [0.762, 3.932, 0.183], [-1.15, 2.9, -0.018], [0.46, -3.04, -1.612], [2.191, -3.337, -1.034], [1.955, -1.55, 0.617], [-0.862, -1.338, -0.593], [-0.901, -2.403, 1.612], [0.033, -1.066, 2.293], [-2.168, -0.519, 2.743], [-2.678, -0.833, 1.232], [-0.563, 0.945, 0.593], [1.201, 0.238, -1.652], [1.141, 2.495, -2.344], [-0.413, 4.123, -1.4]]}

Bonds of each atom but hydrogen, with their lengths:
C1: C2 1.331, H12 1.083, H13 1.080
C2: C1 1.331, C3 1.497, H14 1.085
C3: C2 1.497, C4 1.527, N6 1.452, H15 1.100
C4: C3 1.527, N5 1.460, H16 1.094, H17 1.090
N5: C4 1.460, H18 1.009, H19 1.010
N6: C3 1.452, C7 1.366, H20 1.010
C7: N6 1.366, C8 1.346, H21 1.084
C8: C7 1.346, C9 1.480, H22 1.078
C9: C8 1.480, F10 1.372, F11 1.371, H23 1.088
F10: C9 1.372
F11: C9 1.371

Double bonds: C1=C2, C7=C8

SMILES: C=C[C@@H](CN)N/C=C\C(F)F